# Calculated bond lengths and angles (isolated molecules, atoms numbered as in the SMILES, hydrogens last)

## CP(C)[C@H]1CCCC[C@H]1[C@@H](N)O

bond: length (Å)
C1-P2: 1.840
P2-C3: 1.844
P2-C4: 1.877
C4-C5: 1.536
C5-C6: 1.525
C6-C7: 1.524
C7-C8: 1.525
C8-C9: 1.530
C9-C10: 1.524
C10-N11: 1.451
C10-O12: 1.414
C9-C4: 1.542

angle: value (degrees)
C1-P2-C3: 96.5
C1-P2-C4: 99.9
C3-P2-C4: 101.3
P2-C4-C5: 111.3
P2-C4-C9: 113.4
C5-C4-C9: 107.8
C4-C5-C6: 112.1
C5-C6-C7: 110.3
C6-C7-C8: 111.6
C7-C8-C9: 111.6
C8-C9-C10: 111.5
C8-C9-C4: 111.1
C10-C9-C4: 113.6
C9-C10-N11: 115.8

## CP(C)[C@H]1CCCC[C@@H]1[C@H](N)O

bond: length (Å)
C1-P2: 1.833
P2-C3: 1.833
P2-C4: 1.859
C4-C5: 1.532
C5-C6: 1.525
C6-C7: 1.521
C7-C8: 1.522
C8-C9: 1.532
C9-C10: 1.537
C10-N11: 1.444
C10-O12: 1.424
C9-C4: 1.543

angle: value (degrees)
C1-P2-C3: 100.6
C1-P2-C4: 102.8
C3-P2-C4: 102.1
P2-C4-C5: 114.6
P2-C4-C9: 112.6
C5-C4-C9: 110.1
C4-C5-C6: 111.7
C5-C6-C7: 110.4
C6-C7-C8: 110.7
C7-C8-C9: 112.7
C8-C9-C10: 108.9
C8-C9-C4: 109.8
C10-C9-C4: 115.7
C9-C10-N11: 111.2

## CP(C)[C@H]1CCCC[C@@H]1[C@@H](N)O

bond: length (Å)
C1-P2: 1.833
P2-C3: 1.833
P2-C4: 1.861
C4-C5: 1.532
C5-C6: 1.523
C6-C7: 1.519
C7-C8: 1.522
C8-C9: 1.534
C9-C10: 1.537
C10-N11: 1.438
C10-O12: 1.427
C9-C4: 1.548

angle: value (degrees)
C1-P2-C3: 100.7
C1-P2-C4: 102.8
C3-P2-C4: 101.9
P2-C4-C5: 113.9
P2-C4-C9: 114.9
C5-C4-C9: 110.1
C4-C5-C6: 111.8
C5-C6-C7: 110.2
C6-C7-C8: 111.2
C7-C8-C9: 112.7
C8-C9-C10: 111.1
C8-C9-C4: 108.8
C10-C9-C4: 113.4
C9-C10-N11: 111.3

## C[C@H](N[C@@H]1Cc2c(NN)ncnc21)n1ccnn1

bond: length (Å)
C1-C2: 1.515
C2-N3: 1.455
N3-C4: 1.453
C4-C5: 1.576
C5-C6: 1.516
C6:C7: 1.398
C7-N8: 1.359
N8-N9: 1.406
C7:N10: 1.341
N10:C11: 1.339
C11:N12: 1.336
N12:C13: 1.336
C2-N14: 1.466
N14:C15: 1.352
C15:C16: 1.372
C16:N17: 1.359
N17:N18: 1.304
C13-C4: 1.523
N18:N14: 1.343
C13:C6: 1.367

angle: value (degrees)
C1-C2-N3: 112.8
C1-C2-N14: 110.4
N3-C2-N14: 112.4
C2-N3-C4: 116.6
N3-C4-C5: 112.9
N3-C4-C13: 118.7
C5-C4-C13: 85.9
C4-C5-C6: 86.2
C5-C6-C7: 148.4
C5-C6-C13: 94.1
C7-C6-C13: 117.5
C6-C7-N8: 123.8
C6-C7-N10: 117.6
N8-C7-N10: 118.6

## C=C([C@H]1CCCCO1)[N+](=O)[O-]

bond: length (Å)
C1=C2: 1.327
C2-C3: 1.499
C3-C4: 1.528
C4-C5: 1.525
C5-C6: 1.524
C6-C7: 1.517
C7-O8: 1.422
C2-N9: 1.472
N9=O10: 1.220
N9-O11: 1.226
O8-C3: 1.416

angle: value (degrees)
C1-C2-C3: 126.4
C1-C2-N9: 118.3
C3-C2-N9: 115.3
C2-C3-C4: 112.4
C2-C3-O8: 106.3
C4-C3-O8: 110.6
C3-C4-C5: 109.7
C4-C5-C6: 109.9
C5-C6-C7: 109.8
C6-C7-O8: 111.5
C7-O8-C3: 111.4
C2-N9-O10: 118.8
C2-N9-O11: 116.6
O10-N9-O11: 124.6

## CC/C=C/[C@H]1C[C@@H]1C(C)(C)C

bond: length (Å)
C1-C2: 1.527
C2-C3: 1.497
C3=C4: 1.335
C4-C5: 1.472
C5-C6: 1.515
C6-C7: 1.497
C7-C8: 1.520
C8-C9: 1.529
C8-C10: 1.526
C8-C11: 1.528
C7-C5: 1.507

angle: value (degrees)
C1-C2-C3: 112.2
C2-C3-C4: 124.7
C3-C4-C5: 124.8
C4-C5-C6: 119.6
C4-C5-C7: 119.5
C6-C5-C7: 59.4
C5-C6-C7: 60.1
C6-C7-C8: 123.7
C6-C7-C5: 60.5
C8-C7-C5: 123.1
C7-C8-C9: 108.2
C7-C8-C10: 113.0
C7-C8-C11: 108.1
C9-C8-C10: 108.9